Heats of reaction (computed, isolated molecules, 298.15 K, ±3 kJ/mol):

reaction: type; reaction enthalpy (kJ/mol)
Nc1c(Br)cccc1[N+](=O)[O-] + 3 [H][H] (hydrogen) = Nc1cccc(Br)c1N + 2 O (water): reduction of the nitro group with hydrogen; -457